Calculated bond dissociation enthalpy by substituent (isolated molecules, 298.15 K, ±1.8 kJ/mol)

substituent                molecule                             product                                   bond dissociation enthalpy (kJ/mol)
2-furyl                    O=[N+]([O-])Cc1ccco1                 O=[N+][O-] + [CH2]c1ccco1                 180.7
2-thienyl                  O=[N+]([O-])Cc1cccs1                 O=[N+][O-] + [CH2]c1cccs1                 186.7
propynyl                   CC#CC[N+](=O)[O-]                    [CH2]C#CC + O=[N+][O-]                    191.4
vinyl                      C=CC[N+](=O)[O-]                     [CH2]C=C + O=[N+][O-]                     192.0
4-nitrophenyl              O=[N+]([O-])Cc1ccc([N+](=O)[O-])cc1  O=[N+][O-] + [CH2]c1ccc([N+](=O)[O-])cc1  192.5
4-(trifluoromethyl)phenyl  O=[N+]([O-])Cc1ccc(C(F)(F)F)cc1      O=[N+][O-] + [CH2]c1ccc(C(F)(F)F)cc1      197.6
4-pyridyl                  O=[N+]([O-])Cc1ccncc1                O=[N+][O-] + [CH2]c1ccncc1                199.2
4-chlorophenyl             O=[N+]([O-])Cc1ccc(Cl)cc1            O=[N+][O-] + [CH2]c1ccc(Cl)cc1            199.4
phenyl                     O=[N+]([O-])Cc1ccccc1                O=[N+][O-] + [CH2]c1ccccc1                202.7
4-methoxyphenyl            COc1ccc(C[N+](=O)[O-])cc1            [CH2]c1ccc(OC)cc1 + O=[N+][O-]            204.0
methoxycarbonyl            COC(=O)C[N+](=O)[O-]                 [CH2]C(=O)OC + O=[N+][O-]                 216.9
methylthio                 CSC[N+](=O)[O-]                      [CH2]SC + O=[N+][O-]                      217.2
acetyl                     CC(=O)C[N+](=O)[O-]                  [CH2]C(C)=O + O=[N+][O-]                  217.5
chloro                     O=[N+]([O-])CCl                      O=[N+][O-] + [CH2]Cl                      218.4
bromo                      O=[N+]([O-])CBr                      O=[N+][O-] + [CH2]Br                      223.2
methylsulfinyl             CS(=O)C[N+](=O)[O-]                  [CH2]S(C)=O + O=[N+][O-]                  229.0
trifluoromethyl            O=[N+]([O-])CC(F)(F)F                O=[N+][O-] + [CH2]C(F)(F)F                230.1
carbamoyl                  NC(=O)C[N+](=O)[O-]                  [CH2]C(N)=O + O=[N+][O-]                  231.2
acetamido                  CC(=O)NC[N+](=O)[O-]                 [CH2]NC(C)=O + O=[N+][O-]                 233.0
dimethylamino              CN(C)C[N+](=O)[O-]                   [CH2]N(C)C + O=[N+][O-]                   233.2
trifluoromethoxy           O=[N+]([O-])COC(F)(F)F               O=[N+][O-] + [CH2]OC(F)(F)F               236.0
methoxy                    COC[N+](=O)[O-]                      [CH2]OC + O=[N+][O-]                      236.3
amino                      NC[N+](=O)[O-]                       [CH2]N + O=[N+][O-]                       238.1
oxiranyl                   O=[N+]([O-])CC1CO1                   O=[N+][O-] + [CH2]C1CO1                   239.1
dimethylphosphino          CP(C)C[N+](=O)[O-]                   [CH2]P(C)C + O=[N+][O-]                   240.2
phenoxy                    O=[N+]([O-])COc1ccccc1               O=[N+][O-] + [CH2]Oc1ccccc1               241.1
difluoromethyl             O=[N+]([O-])CC(F)F                   O=[N+][O-] + [CH2]C(F)F                   244.6
cyanomethyl                N#CCC[N+](=O)[O-]                    [CH2]CC#N + O=[N+][O-]                    246.7
fluoro                     O=[N+]([O-])CF                       O=[N+][O-] + [CH2]F                       246.9
chloromethyl               O=[N+]([O-])CCCl                     O=[N+][O-] + [CH2]CCl                     246.9
acetoxy                    CC(=O)OC[N+](=O)[O-]                 [CH2]OC(C)=O + O=[N+][O-]                 247.0
trimethylsilyl             C[Si](C)(C)C[N+](=O)[O-]             [CH2][Si](C)(C)C + O=[N+][O-]             254.1
propargyl                  C#CCC[N+](=O)[O-]                    C#CC[CH2] + O=[N+][O-]                    255.6
cyclobutyl                 O=[N+]([O-])CC1CCC1                  O=[N+][O-] + [CH2]C1CCC1                  256.4
methyl                     CC[N+](=O)[O-]                       [CH2]C + O=[N+][O-]                       257.7
allyl                      C=CCC[N+](=O)[O-]                    [CH2]CC=C + O=[N+][O-]                    260.3
2-oxopropyl                CC(=O)CC[N+](=O)[O-]                 [CH2]CC(C)=O + O=[N+][O-]                 260.8
ethyl                      CCC[N+](=O)[O-]                      [CH2]CC + O=[N+][O-]                      261.3
aminomethyl                NCC[N+](=O)[O-]                      [CH2]CN + O=[N+][O-]                      262.0
tert-butyl                 CC(C)(C)C[N+](=O)[O-]                [CH2]C(C)(C)C + O=[N+][O-]                262.1

substituent                molecule                           product                                  bond dissociation enthalpy (kJ/mol)
4-nitrophenyl              COC(O)(CCF)c1ccc([N+](=O)[O-])cc1  CO[C](CCF)c1ccc([N+](=O)[O-])cc1 + [OH]  376.3
4-(trifluoromethyl)phenyl  COC(O)(CCF)c1ccc(C(F)(F)F)cc1      CO[C](CCF)c1ccc(C(F)(F)F)cc1 + [OH]      382.9
methylthio                 COC(O)(CCF)SC                      CO[C](CCF)SC + [OH]                      406.7
fluoromethyl               COC(O)(CF)CCF                      CO[C](CF)CCF + [OH]                      417.2
H                          COC(O)CCF                          CO[CH]CCF + [OH]                         417.7
methoxy                    COC(O)(CCF)OC                      CO[C](CCF)OC + [OH]                      433.2

substituent      molecule                   product                            bond dissociation enthalpy (kJ/mol)
dimethylamino    CN(C)c1cnc(C=O)cn1         CN(C)c1[c]nc(C=O)cn1 + [H]         435.6
phenyl           O=Cc1cnc(-c2ccccc2)cn1     O=Cc1cnc(-c2ccccc2)[c]n1 + [H]     443.4
amino            Nc1cnc(C=O)cn1             Nc1[c]nc(C=O)cn1 + [H]             444.0
tert-butyl       CC(C)(C)c1cnc(C=O)cn1      CC(C)(C)c1[c]nc(C=O)cn1 + [H]      446.7
aminomethyl      NCc1cnc(C=O)cn1            NCc1[c]nc(C=O)cn1 + [H]            448.3
vinyl            C=Cc1cnc(C=O)cn1           C=Cc1[c]nc(C=O)cn1 + [H]           448.4
methylthio       CSc1cnc(C=O)cn1            CSc1[c]nc(C=O)cn1 + [H]            450.1
cyclopropyl      O=Cc1cnc(C2CC2)cn1         O=Cc1cnc(C2CC2)[c]n1 + [H]         450.3
ethyl            CCc1cnc(C=O)cn1            CCc1[c]nc(C=O)cn1 + [H]            450.3
isopropyl        CC(C)c1cnc(C=O)cn1         CC(C)c1[c]nc(C=O)cn1 + [H]         450.4
benzyl           O=Cc1cnc(Cc2ccccc2)cn1     O=Cc1cnc(Cc2ccccc2)[c]n1 + [H]     450.6
hydroxymethyl    O=Cc1cnc(CO)cn1            O=Cc1cnc(CO)[c]n1 + [H]            450.7
mercapto         O=Cc1cnc(S)cn1             O=Cc1cnc(S)[c]n1 + [H]             451.2
methoxy          COc1cnc(C=O)cn1            COc1[c]nc(C=O)cn1 + [H]            452.9
H                O=Cc1cnccn1                O=Cc1cnc[c]n1 + [H]                453.0
acetoxy          CC(=O)Oc1cnc(C=O)cn1       CC(=O)Oc1[c]nc(C=O)cn1 + [H]       454.7
hydroxy          O=Cc1cnc(O)cn1             O=Cc1cnc(O)[c]n1 + [H]             454.7
ethynyl          C#Cc1cnc(C=O)cn1           C#Cc1[c]nc(C=O)cn1 + [H]           455.4
trifluoromethyl  O=Cc1cnc(C(F)(F)F)cn1      O=Cc1cnc(C(F)(F)F)[c]n1 + [H]      456.3
fluoro           O=Cc1cnc(F)cn1             O=Cc1cnc(F)[c]n1 + [H]             456.6
acetamido        CC(=O)Nc1cnc(C=O)cn1       CC(=O)Nc1[c]nc(C=O)cn1 + [H]       457.5
chloro           O=Cc1cnc(Cl)cn1            O=Cc1cnc(Cl)[c]n1 + [H]            457.5
bromo            O=Cc1cnc(Br)cn1            O=Cc1cnc(Br)[c]n1 + [H]            457.8
cyano            N#Cc1cnc(C=O)cn1           N#Cc1[c]nc(C=O)cn1 + [H]           458.4
acetyl           CC(=O)c1cnc(C=O)cn1        CC(=O)c1[c]nc(C=O)cn1 + [H]        459.6
methoxycarbonyl  COC(=O)c1cnc(C=O)cn1       COC(=O)c1[c]nc(C=O)cn1 + [H]       459.7
formyl           O=Cc1cnc(C=O)cn1           O=Cc1[c]nc(C=O)cn1 + [H]           459.8
nitro            O=Cc1cnc([N+](=O)[O-])cn1  O=Cc1cnc([N+](=O)[O-])[c]n1 + [H]  461.8
carbamoyl        NC(=O)c1cnc(C=O)cn1        NC(=O)c1[c]nc(C=O)cn1 + [H]        462.8
methylsulfonyl   CS(=O)(=O)c1cnc(C=O)cn1    CS(=O)(=O)c1[c]nc(C=O)cn1 + [H]    463.2
carboxy          O=Cc1cnc(C(=O)O)cn1        O=Cc1cnc(C(=O)O)[c]n1 + [H]        463.8